**Electron affinities of radicals, computed (isolated molecules, 298.15 K, from a machine-learned potential, ±0.02 eV)**

radical: anion; electron affinity (eV)
[O]CCC#CCCc1ccccc1: [O-]CCC#CCCc1ccccc1; 2.016
[O]CCC#CCc1ccccc1: [O-]CCC#CCc1ccccc1; 2.025
[S]CC#CCC1CC1: [S-]CC#CCC1CC1; 2.274